Computed isomers (isolated molecules, 298.15 K, ±0.3 kcal/mol)

C20H35NO3

| isomer | relative enthalpy (kcal/mol) |
| --- | --- |
| CC(=O)N[C@]1(C(C)(C)C)OCC[C@H]2C[C@@H]3OCCC[C@H]3CCC[C@@H]21 | 0.0 |
| CC(=O)N[C@]1(C(C)(C)C)OCC[C@H]2C[C@H]3OCCC[C@H]3CCC[C@@H]21 | 1.6 |
| CC(=O)N[C@]1(C(C)(C)C)OCC[C@@H]2C[C@H]3OCCC[C@@H]3CCC[C@H]21 | 2.3 |
| CC(=O)N[C@]1(C(C)(C)C)OCC[C@@H]2C[C@H]3OCCC[C@H]3CCC[C@H]21 | 4.3 |

C8H11NO3

| isomer | relative enthalpy (kcal/mol) |
| --- | --- |
| CC(=O)O[C@H]1C(=O)N[C@H]1C1CC1 | 0.0 |
| CC(=O)O[C@H]1C(=O)N[C@@H]1C1CC1 | 0.5 |